Calculated isomers of C8H13O2PS (isolated molecules, 298.15 K, ±2 kJ/mol):

| isomer | relative enthalpy (kJ/mol) |
| --- | --- |
| C=C/C=C(/C(=O)[S@](C)=O)P(C)C | 180 |
| CP(C)C(O)(O)Cc1cccs1 | 0 |